**Geometry, computed (gas phase, Å, at the energy minimum)**

**O=C(/C=C/CCl)OCc1ccc(F)cc1, C11H10ClFO2**

Rotational constants (GHz): 1.075, 0.184, 0.179

25
O=C(/C=C/CCl)OCc1ccc(F)cc1
O -0.58 -0.28 -1.81
C 0.26 -0.89 -1.20
C 1.67 -1.06 -1.62
C 2.09 -0.51 -2.76
C 3.46 -0.58 -3.33
Cl 4.62 -1.50 -2.34
O 0.04 -1.52 -0.04
C -1.30 -1.39 0.49
C -1.47 -0.14 1.29
C -1.09 -0.11 2.63
C -1.22 1.04 3.39
C -1.73 2.17 2.78
F -1.86 3.30 3.50
C -2.11 2.19 1.45
C -1.98 1.02 0.70
H 2.32 -1.64 -0.98
H 1.37 0.05 -3.34
H 3.87 0.42 -3.45
H 3.44 -1.05 -4.31
H -2.01 -1.43 -0.34
H -1.42 -2.27 1.12
H -0.70 -1.01 3.09
H -0.94 1.08 4.43
H -2.51 3.10 1.01
H -2.25 1.01 -0.34

**O=C(N[C@H]1CCSN1)N[C@H]1C[C@@H]2CCC[C@H]21, C11H19N3OS**

Rotational constants (GHz): 0.842, 0.251, 0.222

35
O=C(N[C@H]1CCSN1)N[C@H]1C[C@@H]2CCC[C@H]21
O 1.39 1.63 1.77
C 1.00 0.54 1.41
N 0.42 -0.36 2.30
C 0.40 -1.78 2.06
C 0.10 -2.57 3.33
C -0.32 -3.98 2.89
S -0.81 -3.81 1.13
N -0.66 -2.10 1.09
N 1.07 0.08 0.12
C 1.48 1.00 -0.92
C 1.35 0.34 -2.33
C -0.09 0.93 -2.36
C -0.99 1.70 -3.29
C -1.71 2.64 -2.25
C -0.88 2.63 -0.91
C 0.40 2.00 -1.41
H 0.56 -0.07 3.26
H 1.33 -2.13 1.61
H -0.72 -2.08 3.85
H 0.96 -2.60 3.99
H 0.51 -4.68 2.94
H -1.15 -4.36 3.49
H -1.52 -1.67 1.43
H 0.48 -0.70 -0.12
H 2.44 1.42 -0.64
H 1.46 -0.75 -2.38
H 2.02 0.82 -3.04
H -0.72 0.25 -1.77
H -1.71 1.10 -3.85
H -0.41 2.29 -4.00
H -1.79 3.65 -2.65
H -2.73 2.29 -2.07
H -1.36 2.00 -0.16
H -0.77 3.63 -0.50
H 0.95 2.73 -2.01